Acidities (computed, isolated molecules, 298.15 K, ±0.6 kcal/mol):

COC1CCC(=O)C(N(C)C)C1

{"ion_formed": "COC1CCC(=O)[C-](N(C)C)C1", "atom": "C", "deprotonation_enthalpy_kcal_per_mol": 360.5}
{"ion_formed": "COC1C[CH-]C(=O)C(N(C)C)C1", "atom": "C", "deprotonation_enthalpy_kcal_per_mol": 362.5}

COC1CCC(=O)C(O)C1

{"ion_formed": "COC1C[CH-]C(=O)C(O)C1", "atom": "C", "deprotonation_enthalpy_kcal_per_mol": 357.4}
{"ion_formed": "COC1CCC(=O)[C-](O)C1", "atom": "C", "deprotonation_enthalpy_kcal_per_mol": 359.9}
{"ion_formed": "COC1CCC(=O)C([O-])C1", "atom": "O", "deprotonation_enthalpy_kcal_per_mol": 365.1}

COC1CCC(=O)C(OC(C)=O)C1

{"ion_formed": "COC1CCC(=O)[C-](OC(C)=O)C1", "atom": "C", "deprotonation_enthalpy_kcal_per_mol": 360.4}
{"ion_formed": "COC1C[CH-]C(=O)C(OC(C)=O)C1", "atom": "C", "deprotonation_enthalpy_kcal_per_mol": 362.5}
{"ion_formed": "[CH2-]C(=O)OC1CC(OC)CCC1=O", "atom": "C", "deprotonation_enthalpy_kcal_per_mol": 365.5}

COC1CCC(=O)C(S(C)(=O)=O)C1

{"ion_formed": "COC1CCC(=O)[C-](S(C)(=O)=O)C1", "atom": "C", "deprotonation_enthalpy_kcal_per_mol": 338.9}
{"ion_formed": "COC1C[CH-]C(=O)C(S(C)(=O)=O)C1", "atom": "C", "deprotonation_enthalpy_kcal_per_mol": 349.0}
{"ion_formed": "[CH2-]S(=O)(=O)C1CC(OC)CCC1=O", "atom": "C", "deprotonation_enthalpy_kcal_per_mol": 357.7}

COC1CCC(=O)C(S)C1

{"ion_formed": "COC1CCC(=O)C([S-])C1", "atom": "S", "deprotonation_enthalpy_kcal_per_mol": 340.4}
{"ion_formed": "COC1CCC(=O)[C-](S)C1", "atom": "C", "deprotonation_enthalpy_kcal_per_mol": 353.4}
{"ion_formed": "COC1C[CH-]C(=O)C(S)C1", "atom": "C", "deprotonation_enthalpy_kcal_per_mol": 357.6}

COC1CCC(=O)C(SC)C1

{"ion_formed": "COC1CCC(=O)[C-](SC)C1", "atom": "C", "deprotonation_enthalpy_kcal_per_mol": 354.9}
{"ion_formed": "COC1C[CH-]C(=O)C(SC)C1", "atom": "C", "deprotonation_enthalpy_kcal_per_mol": 360.6}

COC1CCC(=O)C([N+](=O)[O-])C1

{"ion_formed": "COC1CCC(=O)[C-]([N+](=O)[O-])C1", "atom": "C", "deprotonation_enthalpy_kcal_per_mol": 337.3}
{"ion_formed": "COC1C[CH-]C(=O)C([N+](=O)[O-])C1", "atom": "C", "deprotonation_enthalpy_kcal_per_mol": 351.3}

COC1CCC(=O)C(c2ccccc2)C1

{"ion_formed": "COC1CCC(=O)[C-](c2ccccc2)C1", "atom": "C", "deprotonation_enthalpy_kcal_per_mol": 349.0}
{"ion_formed": "COC1C[CH-]C(=O)C(c2ccccc2)C1", "atom": "C", "deprotonation_enthalpy_kcal_per_mol": 361.3}

COC1CCCCC1=O

{"ion_formed": "COC1CCC[CH-]C1=O", "atom": "C", "deprotonation_enthalpy_kcal_per_mol": 364.9}
{"ion_formed": "CO[C-]1CCCCC1=O", "atom": "C", "deprotonation_enthalpy_kcal_per_mol": 366.0}

CS(=O)(=O)C1CC(C(=O)O)CCC1=O

{"ion_formed": "CS(=O)(=O)C1CC(C(=O)[O-])CCC1=O", "atom": "O", "deprotonation_enthalpy_kcal_per_mol": 331.7}
{"ion_formed": "CS(=O)(=O)[C-]1CC(C(=O)O)CCC1=O", "atom": "C", "deprotonation_enthalpy_kcal_per_mol": 337.7}
{"ion_formed": "CS(=O)(=O)C1CC(C(=O)O)C[CH-]C1=O", "atom": "C", "deprotonation_enthalpy_kcal_per_mol": 346.6}
{"ion_formed": "CS(=O)(=O)C1C[C-](C(=O)O)CCC1=O", "atom": "C", "deprotonation_enthalpy_kcal_per_mol": 351.0}
{"ion_formed": "[CH2-]S(=O)(=O)C1CC(C(=O)O)CCC1=O", "atom": "C", "deprotonation_enthalpy_kcal_per_mol": 356.0}

CS(=O)(=O)C1CC(C2CC2)CCC1=O

{"ion_formed": "CS(=O)(=O)[C-]1CC(C2CC2)CCC1=O", "atom": "C", "deprotonation_enthalpy_kcal_per_mol": 339.8}
{"ion_formed": "CS(=O)(=O)C1CC(C2CC2)C[CH-]C1=O", "atom": "C", "deprotonation_enthalpy_kcal_per_mol": 350.0}
{"ion_formed": "[CH2-]S(=O)(=O)C1CC(C2CC2)CCC1=O", "atom": "C", "deprotonation_enthalpy_kcal_per_mol": 357.9}

CS(=O)(=O)C1CC(C=O)CCC1=O

{"ion_formed": "CS(=O)(=O)[C-]1CC(C=O)CCC1=O", "atom": "C", "deprotonation_enthalpy_kcal_per_mol": 336.6}
{"ion_formed": "CS(=O)(=O)C1CC(C=O)C[CH-]C1=O", "atom": "C", "deprotonation_enthalpy_kcal_per_mol": 347.5}
{"ion_formed": "CS(=O)(=O)C1C[C-](C=O)CCC1=O", "atom": "C", "deprotonation_enthalpy_kcal_per_mol": 350.7}
{"ion_formed": "[CH2-]S(=O)(=O)C1CC(C=O)CCC1=O", "atom": "C", "deprotonation_enthalpy_kcal_per_mol": 354.5}